# Proton affinities, calculated (gas phase, 298.15 K, ±0.5 kcal/mol)

## C=CCC(NC(=C)C)C(=O)O

ion formed,atom,proton affinity (kcal/mol)
C=CCC([NH2+]C(=C)C)C(=O)O,N,220.9
C=CCC(NC(=C)C)C(O)=[OH+],O,204.7

## NNC1OCC1C(=O)O

ion formed,atom,proton affinity (kcal/mol)
[NH3+]NC1OCC1C(=O)O,N,221.5
N[NH2+]C1OCC1C(=O)O,N,217.4

## CC(=O)Oc1cc(S)n[nH]1

ion formed,atom,proton affinity (kcal/mol)
CC(=O)Oc1cc(S)[nH+][nH]1,N,218.5
CC(=O)Oc1cc([SH2+])n[nH]1,S,190.0
CC(=[OH+])Oc1cc(S)n[nH]1,O,187.5